# Calculated bond dissociation enthalpy by substituent (gas phase, 298.15 K, ±2 kJ/mol)

| substituent | molecule | product | bond dissociation enthalpy (kJ/mol) |
| --- | --- | --- | --- |
| methoxymethyl | COCCC(=O)OC(C)CS(C)(=O)=O | COCCC(=O)OC(C)[CH]S(C)(=O)=O + [H] | 424 |
| 4-fluorophenyl | CC(CS(C)(=O)=O)OC(=O)Cc1ccc(F)cc1 | CC([CH]S(C)(=O)=O)OC(=O)Cc1ccc(F)cc1 + [H] | 428 |
| H | CC(=O)OC(C)CS(C)(=O)=O | CC(=O)OC(C)[CH]S(C)(=O)=O + [H] | 421 |
| ethyl | CCCC(=O)OC(C)CS(C)(=O)=O | CCCC(=O)OC(C)[CH]S(C)(=O)=O + [H] | 421 |
| propargyl | C#CCCC(=O)OC(C)CS(C)(=O)=O | C#CCCC(=O)OC(C)[CH]S(C)(=O)=O + [H] | 422 |

| substituent | molecule | product | bond dissociation enthalpy (kJ/mol) |
| --- | --- | --- | --- |
| bromo | CC(=O)NCCCCBr | CC(=O)NCC[CH]CBr + [H] | 401 |
| nitro | CC(=O)NCCCC[N+](=O)[O-] | CC(=O)NCC[CH]C[N+](=O)[O-] + [H] | 413 |
| benzyl | CC(=O)NCCCCCc1ccccc1 | CC(=O)NCC[CH]CCc1ccccc1 + [H] | 400 |
| tert-butyl | CC(=O)NCCCCC(C)(C)C | CC(=O)NCC[CH]CC(C)(C)C + [H] | 411 |
| methoxy | COCCCCNC(C)=O | COC[CH]CCNC(C)=O + [H] | 415 |